**Computed conformers (gas phase, atoms numbered as in the SMILES, hydrogens last, ±0.4 kJ/mol)**

**CN[C@@H]1CN[C@@H]2[C@@H]1C[C@H](C(F)(F)F)[C@H]2S(=O)(=O)Nc1ccoc1**

| conformer | shape | ΔE (kJ/mol) |
| --- | --- | --- |
| 1 | C1-N2-C3-C4 -159°; C8-C9-C10-F11 -179°; C9-C14-S15-O16 27°; C14-S15-N18-C19 -60°; S15-N18-C19-C20 -63° | 0.00 |
| 2 | C1-N2-C3-C4 -76°; C8-C9-C10-F11 62°; C9-C14-S15-O16 31°; C14-S15-N18-C19 -60°; S15-N18-C19-C20 141° | 2.53 |
| 3 | C1-N2-C3-C4 -74°; C8-C9-C10-F11 62°; C9-C14-S15-O16 30°; C14-S15-N18-C19 -60°; S15-N18-C19-C20 139° | 5.05 |
| 4 | C1-N2-C3-C4 -74°; C8-C9-C10-F11 -176°; C9-C14-S15-O16 65°; C14-S15-N18-C19 63°; S15-N18-C19-C20 -137° | 5.85 |
| 5 | C1-N2-C3-C4 -169°; C8-C9-C10-F11 -55°; C9-C14-S15-O16 -68°; C14-S15-N18-C19 63°; S15-N18-C19-C20 -137° | 8.03 |

**CN[C@@H]1CN[C@@H]2[C@H]1C[C@@H](C(F)(F)F)[C@@H]2S(=O)(=O)Nc1ccoc1**

| conformer | shape | ΔE (kJ/mol) |
| --- | --- | --- |
| 1 | C1-N2-C3-C4 -70°; C8-C9-C10-F11 178°; C9-C14-S15-O16 76°; C14-S15-N18-C19 -61°; S15-N18-C19-C20 127°; hydrogen bond N5-H···O17 2.17 Å; hydrogen bond N18-H···N5 2.21 Å | 0.00 |
| 2 | C1-N2-C3-C4 -70°; C8-C9-C10-F11 -175°; C9-C14-S15-O16 -24°; C14-S15-N18-C19 58°; S15-N18-C19-C20 -129° | 0.48 |
| 3 | C1-N2-C3-C4 -174°; C8-C9-C10-F11 68°; C9-C14-S15-O16 64°; C14-S15-N18-C19 80°; S15-N18-C19-C20 -135°; hydrogen bond N18-H···N5 2.07 Å | 2.19 |
| 4 | C1-N2-C3-C4 -170°; C8-C9-C10-F11 58°; C9-C14-S15-O16 58°; C14-S15-N18-C19 167°; S15-N18-C19-C20 -65°; hydrogen bond N18-H···N5 2.06 Å | 5.40 |
| 5 | C1-N2-C3-C4 -171°; C8-C9-C10-F11 65°; C9-C14-S15-O16 -156°; C14-S15-N18-C19 57°; S15-N18-C19-C20 -128° | 5.44 |